## Vibrations (computed, isolated molecules, harmonic)

### CCO[C@H]1CC[C@H]2CCC[C@]23CC[C@@H](Cl)[C@@H]13, C14H23ClO

Vibrational wavenumbers, cm⁻¹: 29, 47, 51, 72, 85, 150, 172, 187, 208, 232, 253, 272, 299, 324, 347, 375, 412, 447, 454, 502, 584, 589, 656, 687, 718, 743, 766, 796, 825, 833, 841, 888, 892, 906, 915, 936, 940, 969, 990, 1005, 1011, 1031, 1045, 1064, 1075, 1087, 1106, 1126, 1134, 1147, 1158, 1171, 1189, 1197, 1207, 1221, 1243, 1252, 1256, 1263, 1290, 1296, 1305, 1307, 1313, 1320, 1330, 1335, 1343, 1352, 1364, 1373, 1381, 1385, 1393, 1403, 1413, 1451, 1481, 1489, 1490, 1491, 1494, 1504, 1508, 1512, 1527, 1529, 2956, 2980, 2998, 3015, 3019, 3027, 3030, 3037, 3046, 3047, 3061, 3072, 3075, 3077, 3082, 3083, 3089, 3104, 3106, 3126, 3128, 3132, 3148
Zero-point energy: 9.559 eV
Entropy at 298.15 K (vibrations below 60 cm^-1 counted as 60): 521.3 J/(mol K)
Rotational constants (GHz): 0.607, 0.465, 0.348

### CCO[C@H]1CC[C@H]2CCC[C@@]23CC[C@@H](Cl)[C@H]13, C14H23ClO

Vibrational wavenumbers, cm⁻¹: 56, 68, 81, 137, 144, 158, 179, 186, 219, 229, 239, 253, 305, 322, 339, 354, 439, 460, 479, 482, 540, 551, 592, 637, 682, 741, 768, 793, 820, 826, 854, 890, 902, 912, 933, 944, 960, 978, 993, 1005, 1009, 1022, 1045, 1067, 1073, 1078, 1123, 1150, 1159, 1164, 1176, 1189, 1190, 1201, 1212, 1219, 1241, 1249, 1260, 1261, 1280, 1292, 1305, 1308, 1311, 1314, 1321, 1325, 1338, 1342, 1351, 1355, 1380, 1388, 1407, 1444, 1456, 1466, 1488, 1490, 1491, 1496, 1505, 1507, 1512, 1517, 1524, 1528, 2957, 2972, 2985, 2990, 3038, 3043, 3044, 3048, 3049, 3050, 3053, 3068, 3075, 3084, 3090, 3099, 3101, 3101, 3105, 3119, 3127, 3131, 3137
Zero-point energy: 9.574 eV
Entropy at 298.15 K (vibrations below 60 cm^-1 counted as 60): 510.3 J/(mol K)
Rotational constants (GHz): 0.724, 0.372, 0.294

### CCO[C@H]1CC[C@H]2CCC[C@H]2NC1, C11H21NO

Vibrational wavenumbers, cm⁻¹: 34, 48, 53, 115, 172, 202, 245, 254, 257, 287, 318, 346, 406, 433, 447, 491, 547, 552, 597, 687, 736, 813, 821, 837, 867, 868, 880, 897, 936, 954, 969, 991, 997, 1026, 1037, 1063, 1084, 1104, 1130, 1139, 1149, 1162, 1188, 1192, 1204, 1210, 1226, 1251, 1262, 1290, 1309, 1312, 1323, 1336, 1344, 1354, 1357, 1361, 1370, 1388, 1397, 1401, 1409, 1412, 1442, 1478, 1490, 1492, 1492, 1497, 1500, 1507, 1511, 1514, 1535, 2966, 2989, 3008, 3018, 3023, 3024, 3026, 3028, 3031, 3036, 3039, 3048, 3068, 3073, 3079, 3092, 3101, 3110, 3128, 3134, 3511
Zero-point energy: 8.545 eV
Entropy at 298.15 K (vibrations below 60 cm^-1 counted as 60): 466.8 J/(mol K)
Rotational constants (GHz): 1.501, 0.454, 0.426